## Bond strengths, calculated (gas phase, 298.15 K, ±0.02 eV)

### c1ccc(-c2cc(C3CC3)[nH]n2)cc1

bond,radicals formed,bond dissociation enthalpy (eV)
C-C,[c]1ccccc1 (phenyl radical) + [c]1cc(C2CC2)[nH]n1,5.373
C-C,[c]1cc(-c2ccccc2)n[nH]1 + [CH]1CC1,5.207
C-H,[c]1ccc(-c2cc(C3CC3)[nH]n2)cc1 + [H] (hydrogen atom),4.893
C-H,[c]1cccc(-c2cc(C3CC3)[nH]n2)c1 + [H] (hydrogen atom),4.875
C-H,[c]1ccccc1-c1cc(C2CC2)[nH]n1 + [H] (hydrogen atom),4.868
C-H,[c]1c(-c2ccccc2)n[nH]c1C1CC1 + [H] (hydrogen atom),5.197
C-H,c1ccc(-c2cc([C]3CC3)[nH]n2)cc1 + [H] (hydrogen atom),4.248
C-H,[CH]1CC1c1cc(-c2ccccc2)n[nH]1 + [H] (hydrogen atom),4.706
N-H,C1=C(C2CC2)[N]N=C1c1ccccc1 + [H] (hydrogen atom),4.227

### c1ccc(Cc2cc[nH]n2)cc1

bond,radicals formed,bond dissociation enthalpy (eV)
C-C,[c]1ccccc1 (phenyl radical) + [CH2]c1cc[nH]n1,4.029
C-C,[CH2]c1ccccc1 (benzyl radical) + [c]1cc[nH]n1,4.195
C-H,[c]1ccc(Cc2cc[nH]n2)cc1 + [H] (hydrogen atom),4.892
C-H,[c]1cccc(Cc2cc[nH]n2)c1 + [H] (hydrogen atom),4.874
C-H,[c]1ccccc1Cc1cc[nH]n1 + [H] (hydrogen atom),4.884
C-H,[CH](c1ccccc1)c1cc[nH]n1 + [H] (hydrogen atom),3.615
C-H,[c]1c[nH]nc1Cc1ccccc1 + [H] (hydrogen atom),5.236
C-H,[c]1cc(Cc2ccccc2)n[nH]1 + [H] (hydrogen atom),5.168
N-H,C1=CC(Cc2ccccc2)=N[N]1 + [H] (hydrogen atom),4.604

### c1ccc(Oc2cc(C3CO3)n[nH]2)cc1

bond,radicals formed,bond dissociation enthalpy (eV)
C-O,[c]1ccccc1 (phenyl radical) + [O]c1cc(C2CO2)n[nH]1,3.047
C-O,[O]c1ccccc1 (phenoxy radical) + [c]1cc(C2CO2)n[nH]1,3.710
C-C,[c]1cc(Oc2ccccc2)[nH]n1 + [CH]1CO1,4.974
C-H,[c]1ccc(Oc2cc(C3CO3)n[nH]2)cc1 + [H] (hydrogen atom),4.925
C-H,[c]1cccc(Oc2cc(C3CO3)n[nH]2)c1 + [H] (hydrogen atom),4.898
C-H,[c]1ccccc1Oc1cc(C2CO2)n[nH]1 + [H] (hydrogen atom),4.925
C-H,[c]1c(C2CO2)n[nH]c1Oc1ccccc1 + [H] (hydrogen atom),5.269
C-H,c1ccc(Oc2cc([C]3CO3)n[nH]2)cc1 + [H] (hydrogen atom),4.344
C-H,[CH]1OC1c1cc(Oc2ccccc2)[nH]n1 + [H] (hydrogen atom),4.485
N-H,C1=C(Oc2ccccc2)[N]N=C1C1CO1 + [H] (hydrogen atom),4.217

### c1ccc(Oc2cc[nH]n2)cc1

bond,radicals formed,bond dissociation enthalpy (eV)
C-O,[c]1ccccc1 (phenyl radical) + [O]c1cc[nH]n1,3.421
C-O,[O]c1ccccc1 (phenoxy radical) + [c]1cc[nH]n1,3.657
C-H,[c]1ccc(Oc2cc[nH]n2)cc1 + [H] (hydrogen atom),4.916
C-H,[c]1cccc(Oc2cc[nH]n2)c1 + [H] (hydrogen atom),4.880
C-H,[c]1ccccc1Oc1cc[nH]n1 + [H] (hydrogen atom),4.914
C-H,[c]1c[nH]nc1Oc1ccccc1 + [H] (hydrogen atom),5.293
C-H,[c]1cc(Oc2ccccc2)n[nH]1 + [H] (hydrogen atom),5.164
N-H,C1=CC(Oc2ccccc2)=N[N]1 + [H] (hydrogen atom),4.297

### c1csc(-c2cc[nH]n2)c1

bond,radicals formed,bond dissociation enthalpy (eV)
C-C,[c]1cccs1 + [c]1cc[nH]n1,5.598
C-H,[c]1csc(-c2cc[nH]n2)c1 + [H] (hydrogen atom),5.006
C-H,[c]1ccc(-c2cc[nH]n2)s1 + [H] (hydrogen atom),5.097
C-H,[c]1c[nH]nc1-c1cccs1 + [H] (hydrogen atom),5.235
C-H,[c]1cc(-c2cccs2)n[nH]1 + [H] (hydrogen atom),5.185
N-H,C1=CC(c2cccs2)=N[N]1 + [H] (hydrogen atom),4.274
C-H,[c]1ccsc1-c1cc[nH]n1 + [H] (hydrogen atom),5.002

### c1csc(-c2ccn[nH]2)c1

bond,radicals formed,bond dissociation enthalpy (eV)
C-C,[c]1cccs1 + [c]1ccn[nH]1,5.639
C-H,[c]1csc(-c2ccn[nH]2)c1 + [H] (hydrogen atom),5.019
C-H,[c]1ccc(-c2ccn[nH]2)s1 + [H] (hydrogen atom),5.118
C-H,[c]1cn[nH]c1-c1cccs1 + [H] (hydrogen atom),5.232
C-H,[c]1cc(-c2cccs2)[nH]n1 + [H] (hydrogen atom),5.081
N-H,C1=N[N]C(c2cccs2)=C1 + [H] (hydrogen atom),4.221
C-H,[c]1ccsc1-c1ccn[nH]1 + [H] (hydrogen atom),4.987

### Brc1c[nH]c2cc(-c3ccccc3)ccc12

bond,radicals formed,bond dissociation enthalpy (eV)
C-Br,[Br] (bromine atom) + [c]1c[nH]c2cc(-c3ccccc3)ccc12,3.809
C-C,Brc1c[nH]c2c[c]ccc12 + [c]1ccccc1 (phenyl radical),5.134
C-H,Brc1[c][nH]c2cc(-c3ccccc3)ccc12 + [H] (hydrogen atom),5.235
N-H,BrC1=C[N]c2cc(-c3ccccc3)ccc21 + [H] (hydrogen atom),3.834
C-H,Brc1c[nH]c2[c]c(-c3ccccc3)ccc12 + [H] (hydrogen atom),4.929
C-H,Brc1c[nH]c2cc(-c3[c]cccc3)ccc12 + [H] (hydrogen atom),4.870
C-H,Brc1c[nH]c2cc(-c3c[c]ccc3)ccc12 + [H] (hydrogen atom),4.878
C-H,Brc1c[nH]c2cc(-c3cc[c]cc3)ccc12 + [H] (hydrogen atom),4.898
C-H,Brc1c[nH]c2cc(-c3ccccc3)[c]cc12 + [H] (hydrogen atom),4.903
C-H,Brc1c[nH]c2cc(-c3ccccc3)c[c]c12 + [H] (hydrogen atom),4.948

### Brc1c[nH]c2cc(C3CC3)ccc12

bond,radicals formed,bond dissociation enthalpy (eV)
C-Br,[Br] (bromine atom) + [c]1c[nH]c2cc(C3CC3)ccc12,3.812
C-C,Brc1c[nH]c2c[c]ccc12 + [CH]1CC1,4.889
C-H,Brc1[c][nH]c2cc(C3CC3)ccc12 + [H] (hydrogen atom),5.235
N-H,BrC1=C[N]c2cc(C3CC3)ccc21 + [H] (hydrogen atom),3.807
C-H,Brc1c[nH]c2[c]c(C3CC3)ccc12 + [H] (hydrogen atom),4.921
C-H,Brc1c[nH]c2cc([C]3CC3)ccc12 + [H] (hydrogen atom),4.197
C-H,Brc1c[nH]c2cc(C3[CH]C3)ccc12 + [H] (hydrogen atom),4.685
C-H,Brc1c[nH]c2cc(C3CC3)[c]cc12 + [H] (hydrogen atom),4.881
C-H,Brc1c[nH]c2cc(C3CC3)c[c]c12 + [H] (hydrogen atom),4.942